Proton affinities of COS(=O)(=O)c1cccc(O)c1 (computed, gas phase, 298.15 K, from a machine-learned potential, ±2 kJ/mol):

| ion formed | atom | proton affinity (kJ/mol) |
| --- | --- | --- |
| COS(=O)(=[OH+])c1cccc(O)c1 | O | 814 |
| C[OH+]S(=O)(=O)c1cccc(O)c1 | O | 764 |
| COS(=O)(=O)c1cccc([OH2+])c1 | O | 713 |